**Computed bond lengths and angles of CC(C)Oc1cc(NB(O)O)cc(O)c1C(C)C (isolated molecules, atoms numbered as in the SMILES, hydrogens last)**

bond	length (Å)
C1-C2	1.513
C2-C3	1.517
C2-O4	1.430
O4-C5	1.361
C5:C6	1.393
C6:C7	1.394
C7-N8	1.402
N8-B9	1.425
B9-O10	1.369
B9-O11	1.368
C7:C12	1.390
C12:C13	1.395
C13-O14	1.368
C13:C15	1.393
C15-C16	1.514
C16-C17	1.530
C16-C18	1.529
C15:C5	1.408

angle	value (degrees)
C1-C2-C3	112.0
C1-C2-O4	105.4
C3-C2-O4	110.6
C2-O4-C5	120.0
O4-C5-C6	122.7
O4-C5-C15	115.2
C6-C5-C15	122.1
C5-C6-C7	120.0
C6-C7-N8	119.8
C6-C7-C12	119.3
N8-C7-C12	120.8
C7-N8-B9	127.5
N8-B9-O10	124.0
N8-B9-O11	116.9